**Conformers, computed (isolated molecules, atoms numbered as in the SMILES, hydrogens last, ±0.4 kJ/mol)**

**CC(C)(C)[C@@]1(NO)O[C@@H](C#N)OC[C@@H]1/C=C\c1ccccc1**

| conformer | shape | energy above the lowest (kJ/mol) |
| --- | --- | --- |
| 1 | C1-C2-C5-N6 68°; C2-C5-N6-O7 177°; C5-N6-O7-H33 136°; C13-C14-C15-C16 105°; C15-C16-C17-C18 -44°; C2 on C5 equatorial; N6 on C5 axial; C10 on C9 equatorial; C15 on C14 equatorial | 0.0 |
| 2 | C1-C2-C5-N6 67°; C2-C5-N6-O7 179°; C5-N6-O7-H33 130°; C13-C14-C15-C16 73°; C15-C16-C17-C18 56°; C2 on C5 equatorial; N6 on C5 axial; C10 on C9 equatorial; C15 on C14 equatorial | 3.7 |
| 3 | C1-C2-C5-N6 -54°; C2-C5-N6-O7 180°; C5-N6-O7-H33 -49°; C13-C14-C15-C16 106°; C15-C16-C17-C18 -46°; hydrogen bond O7-H···O12 2.21 Å | 4.3 |
| 4 | C1-C2-C5-N6 179°; C2-C5-N6-O7 -175°; C5-N6-O7-H33 -130°; C13-C14-C15-C16 111°; C15-C16-C17-C18 -48°; C2 on C5 equatorial; N6 on C5 axial; C10 on C9 equatorial; C15 on C14 equatorial | 7.1 |

**CC(C)(C)[C@@]1(NO)O[C@@H](C#N)OC[C@H]1/C=C\c1ccccc1**

| conformer | shape | energy above the lowest (kJ/mol) |
| --- | --- | --- |
| 1 | C1-C2-C5-N6 -48°; C2-C5-N6-O7 -173°; C5-N6-O7-H33 129°; C13-C14-C15-C16 -110°; C15-C16-C17-C18 48°; C2 on C5 equatorial; N6 on C5 axial; C10 on C9 equatorial; C15 on C14 axial | 0.0 |
| 2 | C1-C2-C5-N6 -168°; C2-C5-N6-O7 69°; C5-N6-O7-H33 126°; C13-C14-C15-C16 -110°; C15-C16-C17-C18 -133°; C2 on C5 equatorial; N6 on C5 axial; C10 on C9 equatorial; C15 on C14 axial | 1.4 |
| 3 | C1-C2-C5-N6 66°; C2-C5-N6-O7 87°; C5-N6-O7-H33 -116°; C13-C14-C15-C16 -113°; C15-C16-C17-C18 51°; hydrogen bond N6-H···O12 2.21 Å | 7.7 |
| 4 | C1-C2-C5-N6 73°; C2-C5-N6-O7 -130°; C5-N6-O7-H33 -95°; C13-C14-C15-C16 -115°; C15-C16-C17-C18 -133°; hydrogen bond O7-H···O12 2.11 Å | 9.6 |
| 5 | C1-C2-C5-N6 -71°; C2-C5-N6-O7 165°; C5-N6-O7-H33 132°; C13-C14-C15-C16 0°; C15-C16-C17-C18 99° | 18.7 |

**CC(C)(C)[C@@]1(NO)O[C@H](C#N)OC[C@@H]1/C=C/c1ccccc1**

| conformer | shape | energy above the lowest (kJ/mol) |
| --- | --- | --- |
| 1 | C1-C2-C5-N6 159°; C2-C5-N6-O7 54°; C5-N6-O7-H33 117°; C13-C14-C15-C16 111°; C15-C16-C17-C18 165°; C2 on C5 equatorial; N6 on C5 axial; C10 on C9 axial; C15 on C14 equatorial | 0.0 |
| 2 | C1-C2-C5-N6 37°; C2-C5-N6-O7 51°; C5-N6-O7-H33 117°; C13-C14-C15-C16 -26°; C15-C16-C17-C18 17°; C2 on C5 equatorial; N6 on C5 axial; C10 on C9 axial; C15 on C14 equatorial | 1.1 |
| 3 | C1-C2-C5-N6 -168°; C2-C5-N6-O7 -153°; C5-N6-O7-H33 -115°; C13-C14-C15-C16 99°; C15-C16-C17-C18 178°; C2 on C5 equatorial; N6 on C5 axial; C10 on C9 axial; C15 on C14 equatorial; hydrogen bond O7-H···N11 2.27 Å | 9.6 |
| 4 | C1-C2-C5-N6 82°; C2-C5-N6-O7 -47°; C5-N6-O7-H33 -134°; C13-C14-C15-C16 110°; C15-C16-C17-C18 19°; C2 on C5 equatorial; N6 on C5 axial; C10 on C9 axial; C15 on C14 equatorial | 18.1 |

**CC(C)(C)C1(NS(=O)(=O)C2CC2)CC1**

| conformer | shape | energy above the lowest (kJ/mol) |
| --- | --- | --- |
| 1 | C1-C2-C5-N6 55°; C2-C5-N6-S7 -92°; C5-N6-S7-O8 134°; N6-S7-C10-C11 -84° | 0.0 |
| 2 | C1-C2-C5-N6 -64°; C2-C5-N6-S7 -112°; C5-N6-S7-O8 32°; N6-S7-C10-C11 82° | 4.5 |
| 3 | C1-C2-C5-N6 151°; C2-C5-N6-S7 74°; C5-N6-S7-O8 -39°; N6-S7-C10-C11 -159° | 7.4 |
| 4 | C1-C2-C5-N6 -65°; C2-C5-N6-S7 -112°; C5-N6-S7-O8 31°; N6-S7-C10-C11 -158° | 8.0 |